Computed forces (eV/Å, ±0.009) and positions (Å), a distorted molecule. Atoms in the order of the SMILES, hydrogens last

## O=C(Cl)C(=O)CCO

Energy above the relaxed shape: 0.572 eV

atom Fx Fy Fz x y z
O1 0.536 0.473 0.930 -1.447 -1.532 -1.942
C2 -0.790 -1.917 -1.875 -0.515 -1.768 -1.234
Cl3 -0.183 0.652 0.390 0.357 -3.334 -1.500
C4 -1.518 2.792 -1.377 0.121 -0.882 -0.201
O5 2.011 -0.859 1.597 1.118 -1.208 0.323
C6 -1.732 -3.673 1.393 -0.523 0.533 -0.113
C7 -0.140 0.688 2.684 0.050 1.331 0.959
O8 1.138 2.121 -0.753 1.379 1.588 0.716
H9 0.225 0.477 0.357 -1.599 0.290 -0.039
H10 0.517 1.191 -2.916 -0.445 1.026 -0.996
H11 0.204 -1.051 -0.186 -0.432 2.339 1.071
H12 -0.460 0.280 -0.473 -0.010 0.810 1.942
H13 0.191 -1.172 0.228 1.951 0.851 0.811

Bond to hydrogen, length, relaxed length, force on H away from its neighbour:
C6–H9 1.106 1.094 -0.300
C6–H10 1.014 1.092 3.157
C7–H11 1.123 1.088 -1.050
C7–H12 1.114 1.093 -0.523
O8–H13 0.938 0.961 1.061